**Computed conformers of NN[C@@]12CCC[C@@H](Cc3ncn[nH]3)C[C@@]1(N)C2 (isolated molecules, atoms numbered as in the SMILES, hydrogens last, ±0.1 kcal/mol)**

conformer: shape | energy above the lowest (kcal/mol)
- 1: H18-N1-N2-C3 74°; N1-N2-C3-C4 67°; C6-C7-C8-C9 71°; C7-C8-C9-N10 168°; C14-C15-N16-H34 -31° | 0.00
- 2: H18-N1-N2-C3 163°; N1-N2-C3-C4 87°; C6-C7-C8-C9 -171°; C7-C8-C9-N10 67°; C14-C15-N16-H34 93° | 1.41
- 3: H18-N1-N2-C3 -88°; N1-N2-C3-C4 75°; C6-C7-C8-C9 70°; C7-C8-C9-N10 168°; C14-C15-N16-H34 -59° | 1.43
- 4: H18-N1-N2-C3 -87°; N1-N2-C3-C4 85°; C6-C7-C8-C9 -177°; C7-C8-C9-N10 -105°; C14-C15-N16-H34 69° | 1.86
- 5: H18-N1-N2-C3 79°; N1-N2-C3-C4 81°; C6-C7-C8-C9 56°; C7-C8-C9-N10 68°; C14-C15-N16-H34 177° | 2.14